Geometry, computed (isolated molecules, Å, at the energy minimum)

N#Cc1ccc(Cl)[nH]1, C5H3ClN2:

11
C5H3ClN2
N 2.4636 -1.3315 1.9488
C 1.6570 -0.8943 1.2401
C 0.6633 -0.3580 0.3861
C 0.5798 -0.3392 -0.9895
C -0.6235 0.3201 -1.3339
C -1.2259 0.6772 -0.1520
Cl -2.6930 1.4912 0.1296
N -0.4532 0.2709 0.8888
H 1.3094 -0.7560 -1.6604
H -1.0091 0.5144 -2.3177
H -0.6685 0.4051 1.8602

Rotational constants (GHz): 5.386, 0.951, 0.808

NC(=O)c1ccc(-c2ccccc2)[nH]1, C11H10N2O:

24
C11H10N2O
N -1.7604 1.1583 -4.1931
C -1.5005 0.2341 -3.2318
O -1.8251 -0.9398 -3.3390
C -0.8216 0.7204 -2.0262
C -0.3334 1.9451 -1.6099
C 0.2469 1.7506 -0.3385
C 0.0968 0.4115 -0.0072
C 0.4966 -0.3162 1.1945
C -0.1426 -1.5006 1.5720
C 0.2453 -2.1792 2.7206
C 1.2703 -1.6802 3.5163
C 1.9083 -0.4984 3.1519
C 1.5293 0.1748 1.9992
N -0.5562 -0.1866 -1.0422
H -2.1173 0.8248 -5.0691
H -1.3515 2.0714 -4.1521
H -0.3966 2.8764 -2.1470
H 0.6959 2.5030 0.2863
H -0.9654 -1.8842 0.9832
H -0.2620 -3.0917 2.9993
H 1.5687 -2.2062 4.4117
H 2.7094 -0.1054 3.7617
H 2.0440 1.0802 1.7083
H -0.7789 -1.1621 -1.1488

Rotational constants (GHz): 2.097, 0.339, 0.295

NCc1ccc(Cc2ccccc2)[nH]1, C12H14N2:

28
C12H14N2
N 1.3761 0.2355 -3.1277
C 0.5143 1.4184 -3.2071
C -0.1081 1.6771 -1.8786
C -0.3826 2.8400 -1.2017
C -1.0186 2.4775 0.0213
C -1.1094 1.1066 0.0527
C -1.6450 0.1838 1.0945
C -0.6460 -0.8542 1.5568
C -1.0410 -2.1728 1.7695
C -0.1314 -3.1265 2.2171
C 1.1900 -2.7695 2.4547
C 1.5955 -1.4552 2.2404
C 0.6850 -0.5063 1.7928
N -0.5631 0.6360 -1.1134
H 2.1752 0.4316 -2.5385
H 1.7321 -0.0035 -4.0429
H 1.0260 2.3297 -3.5290
H -0.2577 1.2028 -3.9488
H -0.1578 3.8348 -1.5479
H -1.3683 3.1412 0.7938
H -1.9598 0.7927 1.9438
H -2.5396 -0.3276 0.7312
H -2.0697 -2.4554 1.5844
H -0.4553 -4.1454 2.3769
H 1.8993 -3.5081 2.7999
H 2.6227 -1.1706 2.4210
H 1.0033 0.5132 1.6146
H -0.3660 -0.3259 -1.3297

Rotational constants (GHz): 1.236, 0.402, 0.348